**Bond dissociation enthalpy by substituent (calculated, gas phase, 298.15 K, from a machine-learned potential, ±0.4 kcal/mol)**

| substituent | molecule | product | bond dissociation enthalpy (kcal/mol) |
| --- | --- | --- | --- |
| methyl | Cc1ccc(C2CC2)[nH]1 | Cc1c[c]c(C2CC2)[nH]1 + [H] | 119.2 |
| carboxy | O=C(O)c1ccc(C2CC2)[nH]1 | O=C(O)c1c[c]c(C2CC2)[nH]1 + [H] | 119.4 |
| trifluoromethyl | FC(F)(F)c1ccc(C2CC2)[nH]1 | FC(F)(F)c1c[c]c(C2CC2)[nH]1 + [H] | 119.8 |
| methylsulfonyl | CS(=O)(=O)c1ccc(C2CC2)[nH]1 | CS(=O)(=O)c1c[c]c(C2CC2)[nH]1 + [H] | 119.4 |
| mercapto | Sc1ccc(C2CC2)[nH]1 | Sc1c[c]c(C2CC2)[nH]1 + [H] | 119.1 |

| substituent | molecule | product | bond dissociation enthalpy (kcal/mol) |
| --- | --- | --- | --- |
| silyl | O=C(Cl)C[SiH3] | O=C(Cl)[CH][SiH3] + [H] | 96.1 |
| acetyl | CC(=O)CC(=O)Cl | CC(=O)[CH]C(=O)Cl + [H] | 92.0 |
| aminomethyl | NCCC(=O)Cl | NC[CH]C(=O)Cl + [H] | 94.4 |
| trifluoromethoxy | O=C(Cl)COC(F)(F)F | O=C(Cl)[CH]OC(F)(F)F + [H] | 91.4 |
| carbamoyl | NC(=O)CC(=O)Cl | NC(=O)[CH]C(=O)Cl + [H] | 92.4 |